Tautomeric equilibria, computed (gas phase, 298.15 K, ±3 kJ/mol):

tautomer A: tautomer B, ΔH (A to B) (kJ/mol), ΔG (A to B) (kJ/mol)
C=C(C)C(C=O)Cc1ccc(C#N)cc1: C=C(C)C(=CO)Cc1ccc(C#N)cc1, 18, 21
CC(=O)NC(CCOC(C)=O)CC(F)(F)F: C=C(O)NC(CCOC(C)=O)CC(F)(F)F, 104, 110
CC(=O)NC(CCOC(C)=O)CC(F)(F)F: CC(=O)OCCC(CC(F)(F)F)N=C(C)O, 44, 46
CC(=O)NC(CCOC(C)=O)CC(F)(F)F: C=C(O)OCCC(CC(F)(F)F)N=C(C)O, 164, 173
CC(=O)NC(CCOC(C)=O)CC(F)(F)F: C=C(O)NC(CCOC(=C)O)CC(F)(F)F, 216, 223
C#CCCC(=O)NCC(F)(F)F: C#CCC=C(O)NCC(F)(F)F, 103, 104
C#CCCC(=O)NCC(F)(F)F: C#CCCC(O)=NCC(F)(F)F, 52, 53
C#Cc1ccc(O)nn1: C#Cc1ccc(=O)[nH]n1, -25, -25